Reaction thermochemistry, calculated (gas phase, 298.15 K, ±3 kJ/mol)

reaction: type; ΔH (kJ/mol); Gibbs energy of reaction (kJ/mol)
C=CCCCC(Br)OC(F)(F)F + ClCl = C=CCC(Cl)CC(Br)OC(F)(F)F + Cl: chlorination of a saturated carbon; -128; -126
C=CCCCC(Br)OC(F)(F)F + [H][H] = CCCCCC(Br)OC(F)(F)F: hydrogenation of the C=C bond; -124; -91
C=CCCCC(Br)OC(F)(F)F + C=CC=C = FC(F)(F)OC(Br)CCCC1CC=CCC1: Diels-Alder reaction with 1,3-butadiene; -162; -100
C=CCCCC(Br)OC(F)(F)F + Cl = C=CCCCC(Cl)OC(F)(F)F + Br: exchange of bromine for chlorine; 5; 2
C=CCCCC(Br)OC(F)(F)F + O = CC(O)CCCC(Br)OC(F)(F)F: addition of water to the C=C bond; -49; -3
C=CCCCC(Br)OC(F)(F)F + C = C=CCCCC + FC(F)(F)OCBr: exchange of groups with methane; 37; 22
C=CCCCC(Br)OC(F)(F)F + Br = CC(Br)CCCC(Br)OC(F)(F)F: addition of hydrogen bromide to the C=C bond; -82; -36
C=CCCCC(Br)OC(F)(F)F + O = OCCCCCC(Br)OC(F)(F)F: addition of water to the C=C bond; -31; 16
C=CCCCC(Br)S(C)(=O)=O = C=CCCC=CS(C)(=O)=O + Br: loss of hydrogen bromide; 62; 16
C=CCCCC(Br)S(C)(=O)=O + Cl = CC(Cl)CCCC(Br)S(C)(=O)=O: addition of hydrogen chloride to the C=C bond; -74; -25
C=CCCCC(Br)S(C)(=O)=O + BrBr = CS(=O)(=O)C(Br)CCCC(Br)CBr: addition of bromine to the C=C bond; -116; -62
C=CCCCC(Br)S(C)(=O)=O + ClCl = C=CC(Cl)CCC(Br)S(C)(=O)=O + Cl: chlorination of a saturated carbon; -126; -121
C=CCCCC(Br)S(C)(=O)=O + ClCl = C=CCCCC(Br)S(=O)(=O)CCl + Cl: chlorination of a saturated carbon; -99; -92
C=CCCCC(Br)S(C)(=O)=O + Br = CC(Br)CCCC(Br)S(C)(=O)=O: addition of hydrogen bromide to the C=C bond; -80; -30
C=CCCCC(Br)S(C)(=O)=O + O = CC(O)CCCC(Br)S(C)(=O)=O: addition of water to the C=C bond; -52; 0
C=CCCCC(Br)S(C)(=O)=O + Br = CS(=O)(=O)C(Br)CCCCCBr: addition of hydrogen bromide to the C=C bond; -69; -19
CC#CC(Br)CC + N = CC#CC(N)CC + Br: exchange of bromine for amino; 16; 18
CC#CC(Br)CC + [H][H] = CC=CC(Br)CC: hydrogenation of the C#C bond to C=C; -173; -132
CC#CC(Br)CC + ClCl = CC#CC(Br)C(C)Cl + Cl: chlorination of a saturated carbon; -126; -122
CC#CC(Br)CC + Cl = CC#CC(Cl)CC + Br: exchange of bromine for chlorine; 10; 10
CC#CC(Br)CC + C = CC#CC + CCCBr: exchange of groups with methane; 8; 4
CC#CC(Br)CC = CC#CC=CC + Br: loss of hydrogen bromide; 50; 5
CC#CC(Br)CC + ClCl = CC#CC(Br)CCCl + Cl: chlorination of a saturated carbon; -120; -117
CC#CC(Br)CC + C = C#CC(Br)CC + CC: exchange of groups with methane; 32; 33